Computed positions (Å), a relaxed molecule. Atoms in the order of the SMILES, hydrogens last

CO/C(CC#N)=N\CCc1ccccc1

Bonds of each atom but hydrogen, with their lengths:
C1: O2 1.428, H16 1.084, H17 1.090, H18 1.090
O2: C1 1.428, C3 1.353
C3: O2 1.353, C4 1.512, N7 1.265
C4: C3 1.512, C5 1.463, H19 1.086, H20 1.091
C5: C4 1.463, N6 1.156
N6: C5 1.156
N7: C3 1.265, C8 1.454
C8: N7 1.454, C9 1.534, H21 1.088, H22 1.091
C9: C8 1.534, C10 1.503, H23 1.092, H24 1.090
C10: C9 1.503, C11 1.397, C15 1.395
C11: C10 1.397, C12 1.390, H25 1.082
C12: C11 1.390, C13 1.392, H26 1.081
C13: C12 1.392, C14 1.390, H27 1.081
C14: C13 1.390, C15 1.393, H28 1.081
C15: C10 1.395, C14 1.393, H29 1.082

Angles: C1–O2–C3 118°, O2–C3–C4 118°, O2–C3–N7 123°, C4–C3–N7 119°, C3–C4–C5 113°, C4–C5–N6 179°, C3–N7–C8 118°, N7–C8–C9 109°, C8–C9–C10 113°, C9–C10–C11 121°, C9–C10–C15 121°, C11–C10–C15 118°, C10–C11–C12 121°, C11–C12–C13 120°, C12–C13–C14 119°, C13–C14–C15 120°, C10–C15–C14 121°

atom,x (Å),y (Å),z (Å)
C1,-1.207,1.852,-0.244
O2,-1.300,0.841,0.760
C3,-0.244,0.656,1.585
C4,0.615,1.852,1.927
C5,-0.152,2.956,2.505
N6,-0.765,3.832,2.945
N7,0.037,-0.460,2.110
C8,-0.716,-1.629,1.684
C9,0.106,-2.406,0.648
C10,0.356,-1.612,-0.604
C11,-0.610,-1.541,-1.610
C12,-0.397,-0.778,-2.752
C13,0.791,-0.069,-2.908
C14,1.759,-0.128,-1.912
C15,1.540,-0.893,-0.769
H16,-2.109,1.754,-0.838
H17,-1.176,2.849,0.195
H18,-0.340,1.679,-0.881
H19,1.363,1.515,2.639
H20,1.127,2.220,1.037
H21,-0.867,-2.261,2.557
H22,-1.691,-1.374,1.266
H23,-0.432,-3.324,0.404
H24,1.057,-2.688,1.101
H25,-1.535,-2.090,-1.495
H26,-1.154,-0.742,-3.523
H27,0.961,0.518,-3.800
H28,2.689,0.411,-2.028
H29,2.297,-0.941,0.002